# Calculated conformers (gas phase, atoms numbered as in the SMILES, hydrogens last, from a machine-learned potential, ±0.1 kcal/mol)

## O/N=C(\Cc1cccs1)B(O)O

conformer	shape	relative energy (kcal/mol)
1	H13-O1-N2-C3 -179°; N2-C3-C4-C5 91°; C3-C4-C5-C6 101°; N2-C3-B10-O11 178°; C3-B10-O11-H19 180°	0.00
2	H13-O1-N2-C3 179°; N2-C3-C4-C5 -148°; C3-C4-C5-C6 -113°; N2-C3-B10-O11 1°; C3-B10-O11-H19 0°; hydrogen bond O11-H···N2 2.22 Å	1.83
3	H13-O1-N2-C3 179°; N2-C3-C4-C5 -122°; C3-C4-C5-C6 50°; N2-C3-B10-O11 -7°; C3-B10-O11-H19 1°; hydrogen bond O11-H···N2 2.27 Å	2.58
4	H13-O1-N2-C3 -179°; N2-C3-C4-C5 -89°; C3-C4-C5-C6 89°; N2-C3-B10-O11 7°; C3-B10-O11-H19 -179°	7.29

## CC(=O)O/N=C/C#N

conformer	shape	relative energy (kcal/mol)
1	C1-C2-O4-N5 1°; C2-O4-N5-C6 -180°	0.00
2	C1-C2-O4-N5 180°; C2-O4-N5-C6 180°	0.25